Electron affinities of radicals, computed (gas phase, 298.15 K, from a machine-learned potential, ±0.02 eV):

radical: anion, electron affinity (eV)
c1scc2c1COC[N]2: c1scc2c1COC[N-]2, 1.498